Isomers, computed (isolated molecules, 298.15 K)

C9H11N3 (±0.2 kcal/mol):

isomer,relative enthalpy (kcal/mol)
NC/N=C/C=C\c1ccncc1,3.0
NC/N=C\C=C\c1ccncc1,3.4
NC/N=C/C=C/c1ccncc1,0.0
NC/N=C\C=C/c1ccncc1,6.4

C8H6N2O2S (±0.6 kcal/mol):

isomer,relative enthalpy (kcal/mol)
O=[N+]([O-])c1c[nH]c2cc(S)ccc12,82.3
O=[N+]([O-])c1cccc2cc(S)[nH]c12,78.7
N#Cc1ccc(N(S)C(=O)O)cc1,26.4
O=[N+]([O-])c1cc2cccc(S)c2[nH]1,81.9
O=C(O)c1ccc2nc(S)[nH]c2c1,0.0
O=C(O)c1cc(-c2cccs2)n[nH]1,22.6

C16H23NOS2 (±0.3 kcal/mol):

isomer,relative enthalpy (kcal/mol)
CN(C)c1ccccc1SC[C@H]1CCCS[C@H](C=O)C1,0.0
CN(C)c1ccccc1SC[C@H]1CCCS[C@@H](C=O)C1,1.3